# Computed conformers (gas phase, atoms numbered as in the SMILES, hydrogens last, machine-learned potential, ±0.004 eV)

## NCN1CC1

| conformer | shape | relative energy (eV) |
| --- | --- | --- |
| 1 | H6-N1-C2-N3 55°; N1-C2-N3-C4 156° | 0.000 |
| 2 | H6-N1-C2-N3 180°; N1-C2-N3-C4 83° | 0.078 |
| 3 | H6-N1-C2-N3 68°; N1-C2-N3-C4 -88° | 0.158 |

## NC[N@]1C[C@H]1CF

| conformer | shape | relative energy (eV) |
| --- | --- | --- |
| 1 | H8-N1-C2-N3 -61°; N1-C2-N3-C4 156°; C4-C5-C6-F7 153° | 0.000 |
| 2 | H8-N1-C2-N3 -56°; N1-C2-N3-C4 -89°; C4-C5-C6-F7 -90° | 0.028 |
| 3 | H8-N1-C2-N3 66°; N1-C2-N3-C4 150°; C4-C5-C6-F7 -86° | 0.084 |
| 4 | H8-N1-C2-N3 179°; N1-C2-N3-C4 -85°; C4-C5-C6-F7 -89° | 0.104 |

## NC[N@]1C[C@@H]1CF

| conformer | shape | relative energy (eV) |
| --- | --- | --- |
| 1 | H8-N1-C2-N3 -63°; N1-C2-N3-C4 157°; C4-C5-C6-F7 -147° | 0.000 |
| 2 | H8-N1-C2-N3 63°; N1-C2-N3-C4 -95°; C4-C5-C6-F7 -147° | 0.047 |
| 3 | H8-N1-C2-N3 -52°; N1-C2-N3-C4 -92°; C4-C5-C6-F7 -8° | 0.079 |
| 4 | H8-N1-C2-N3 61°; N1-C2-N3-C4 153°; C4-C5-C6-F7 -2° | 0.092 |
| 5 | H8-N1-C2-N3 53°; N1-C2-N3-C4 154°; C4-C5-C6-F7 86° | 0.120 |